# Computed bond dissociation enthalpies (isolated molecules, 298.15 K, ±2 kJ/mol)

## C#CC1CCCNC1

| bond | radicals formed | bond dissociation enthalpy (kJ/mol) |
| --- | --- | --- |
| C-H | [C]#CC1CCCNC1 + [H] (hydrogen atom) | 556.6 |
| C-C | [C]#C + [CH]1CCCNC1 | 526.3 |
| C-H | C#CC1[CH]CCNC1 + [H] (hydrogen atom) | 418.9 |
| C-H | C#CC1C[CH]CNC1 + [H] (hydrogen atom) | 418.8 |
| N-H | C#CC1CCC[N]C1 + [H] (hydrogen atom) | 400.4 |
| C-H | C#CC1[CH]NCCC1 + [H] (hydrogen atom) | 390.8 |
| C-H | C#CC1CC[CH]NC1 + [H] (hydrogen atom) | 385.9 |
| C-H | C#C[C]1CCCNC1 + [H] (hydrogen atom) | 369.8 |

## C#CC1CCCOC1C=C

| bond | radicals formed | bond dissociation enthalpy (kJ/mol) |
| --- | --- | --- |
| C-H | [C]#CC1CCCOC1C=C + [H] (hydrogen atom) | 557.1 |
| C-C | [C]#C + C=CC1[CH]CCCO1 | 527.6 |
| C-H | [CH]=CC1OCCCC1C#C + [H] (hydrogen atom) | 467.5 |
| C-H | C#CC1CCCOC1[C]=C + [H] (hydrogen atom) | 461.2 |
| C-H | C#CC1C[CH]COC1C=C + [H] (hydrogen atom) | 420.4 |
| C-H | C#CC1[CH]CCOC1C=C + [H] (hydrogen atom) | 418.1 |
| C-C | C#CC1[CH]OCCC1 + [CH]=C (vinyl radical) | 416.8 |
| C-H | C#CC1CC[CH]OC1C=C + [H] (hydrogen atom) | 404.5 |
| C-H | C#C[C]1CCCOC1C=C + [H] (hydrogen atom) | 376.6 |
| C-H | C#CC1CCCO[C]1C=C + [H] (hydrogen atom) | 348.4 |

## C#CC1CCCOCC1

| bond | radicals formed | bond dissociation enthalpy (kJ/mol) |
| --- | --- | --- |
| C-H | [C]#CC1CCCOCC1 + [H] (hydrogen atom) | 553.5 |
| C-C | [C]#C + [CH]1CCCOCC1 | 509.9 |
| C-H | C#CC1[CH]CCOCC1 + [H] (hydrogen atom) | 409.6 |
| C-H | C#CC1C[CH]OCCC1 + [H] (hydrogen atom) | 407.8 |
| C-H | C#CC1[CH]COCCC1 + [H] (hydrogen atom) | 406.5 |
| C-H | C#CC1C[CH]COCC1 + [H] (hydrogen atom) | 402.5 |
| C-H | C#CC1CC[CH]OCC1 + [H] (hydrogen atom) | 389.4 |
| C-H | C#C[C]1CCCOCC1 + [H] (hydrogen atom) | 356.7 |

## C#CC1CCCSC1

| bond | radicals formed | bond dissociation enthalpy (kJ/mol) |
| --- | --- | --- |
| C-H | [C]#CC1CCCSC1 + [H] (hydrogen atom) | 557.0 |
| C-C | [C]#C + [CH]1CCCSC1 | 515.8 |
| C-H | C#CC1[CH]CCSC1 + [H] (hydrogen atom) | 418.7 |
| C-H | C#CC1C[CH]CSC1 + [H] (hydrogen atom) | 410.5 |
| C-H | C#CC1[CH]SCCC1 + [H] (hydrogen atom) | 395.3 |
| C-H | C#CC1CC[CH]SC1 + [H] (hydrogen atom) | 391.8 |
| C-H | C#C[C]1CCCSC1 + [H] (hydrogen atom) | 365.1 |

## C#CC1CCOC1CO

| bond | radicals formed | bond dissociation enthalpy (kJ/mol) |
| --- | --- | --- |
| C-H | [C]#CC1CCOC1CO + [H] (hydrogen atom) | 558.0 |
| C-C | [C]#C + OCC1[CH]CCO1 | 517.5 |
| O-H | C#CC1CCOC1C[O] + [H] (hydrogen atom) | 448.5 |
| C-H | C#CC1[CH]COC1CO + [H] (hydrogen atom) | 414.9 |
| C-O | C#CC1CCOC1[CH2] + [OH] (hydroxyl radical) | 405.3 |
| C-H | C#CC1CCOC1[CH]O + [H] (hydrogen atom) | 401.3 |
| C-H | C#CC1CCO[C]1CO + [H] (hydrogen atom) | 397.4 |
| C-H | C#CC1C[CH]OC1CO + [H] (hydrogen atom) | 393.4 |
| C-H | C#C[C]1CCOC1CO + [H] (hydrogen atom) | 365.1 |
| C-C | C#CC1[CH]OCC1 + [CH2]O | 358.0 |